Computed electron affinities of radicals (isolated molecules, 298.15 K, from a machine-learned potential, ±3 kJ/mol)

radical: anion; electron affinity (kJ/mol)
- Cn1cc([N]OC(CO)NS(=O)(=O)c2nnsn2)nc1Br: Cn1cc([N-]OC(CO)NS(=O)(=O)c2nnsn2)nc1Br; 204.6
- Cn1cc(NOC(CO)[N]S(=O)(=O)c2nnsn2)nc1Br: Cn1cc(NOC(CO)[N-]S(=O)(=O)c2nnsn2)nc1Br; 358.0
- Cn1cc(OC(F)(F)F)c([S])c1CCCc1cncs1: Cn1cc(OC(F)(F)F)c([S-])c1CCCc1cncs1; 220.0